Computed positions (Å), relaxed molecules. Atoms in the order of the SMILES, hydrogens last

atom x y z
C1 3.471 1.696 -0.309
C2 2.972 0.466 -0.201
C3 1.909 0.056 0.769
C4 0.644 -0.475 0.092
C5 -0.051 0.607 -0.730
C6 -1.308 0.072 -1.408
C7 -2.280 -0.534 -0.391
C8 -2.935 0.567 0.407
O9 -3.059 0.582 1.607
C10 -1.602 -1.577 0.488
C11 -0.324 -1.042 1.127
H12 3.124 2.499 0.328
H13 4.238 1.932 -1.033
H14 3.344 -0.312 -0.862
H15 1.647 0.904 1.408
H16 2.303 -0.727 1.424
H17 0.934 -1.285 -0.590
H18 -0.316 1.433 -0.059
H19 0.633 1.016 -1.475
H20 -1.031 -0.701 -2.128
H21 -1.804 0.865 -1.973
H22 -3.107 -0.995 -0.947
H23 -3.331 1.404 -0.203
H24 -2.295 -1.912 1.260
H25 -1.360 -2.443 -0.133
H26 0.165 -1.838 1.693
H27 -0.580 -0.255 1.841

SMILES: C=CC[C@@H]1CC[C@H](C=O)CC1


atom x y z
C1 -1.228 1.913 0.428
N2 -0.761 0.582 0.062
C3 -0.240 0.427 -1.201
C4 0.449 -0.565 -1.798
C5 0.935 -1.857 -1.257
F6 1.744 -1.703 -0.164
F7 -0.095 -2.661 -0.833
C8 -0.451 -0.274 1.133
N9 0.879 0.067 1.816
O10 1.147 -0.605 2.795
O11 1.548 0.973 1.357
H12 -1.969 1.823 1.219
H13 -0.411 2.548 0.771
H14 -1.706 2.374 -0.433
H15 -0.476 1.275 -1.832
H16 0.674 -0.402 -2.841
H17 1.496 -2.422 -1.997
H18 -0.358 -1.312 0.841
H19 -1.180 -0.182 1.933

SMILES: CN(/C=C\C(F)F)C[N+](=O)[O-]